Bond lengths and angles of C[C@]1(NC(F)(F)c2cncc(N)n2)S[C@@H](OC(F)(F)F)C[C@H]1Cl, computed (isolated molecules, atoms numbered as in the SMILES, hydrogens last):

bond: length (Å)
- C1-C2: 1.527
- C2-N3: 1.438
- N3-C4: 1.395
- C4-F5: 1.365
- C4-F6: 1.382
- C4-C7: 1.514
- C7:C8: 1.381
- C8:N9: 1.342
- N9:C10: 1.319
- C10:C11: 1.410
- C11-N12: 1.370
- C11:N13: 1.327
- C2-S14: 1.870
- S14-C15: 1.807
- C15-O16: 1.442
- O16-C17: 1.339
- C17-F18: 1.336
- C17-F19: 1.319
- C17-F20: 1.342
- C15-C21: 1.522
- C21-C22: 1.516
- C22-Cl23: 1.791
- C22-C2: 1.539
- N13:C7: 1.334

angle: value (degrees)
- C1-C2-N3: 110.7
- C1-C2-S14: 109.4
- C1-C2-C22: 109.0
- N3-C2-S14: 113.0
- N3-C2-C22: 110.3
- S14-C2-C22: 104.0
- C2-N3-C4: 120.9
- N3-C4-F5: 111.6
- N3-C4-F6: 112.7
- N3-C4-C7: 111.5
- F5-C4-F6: 103.3
- F5-C4-C7: 109.1
- F6-C4-C7: 108.3
- C4-C7-C8: 120.9